# Enthalpies of isomers, computed (gas phase, 298.15 K)

## C10H14O3 (±1 kJ/mol)

{"isomer": "C=C(C)[C@H](O)/C=C/C(=O)CC(C)=O", "delta_h_relative_to_the_lowest_isomer_listed_kj_per_mol": 0}
{"isomer": "C=C(C)[C@H](O)/C=C\\C(=O)CC(C)=O", "delta_h_relative_to_the_lowest_isomer_listed_kj_per_mol": 5}

## C12H13Cl (±1 kJ/mol)

{"isomer": "Clc1ccc([C@H]2C[C@@H]2C2CC2)cc1", "delta_h_relative_to_the_lowest_isomer_listed_kj_per_mol": 0}
{"isomer": "Clc1ccc([C@H]2C[C@H]2C2CC2)cc1", "delta_h_relative_to_the_lowest_isomer_listed_kj_per_mol": 0}

## C9H14O3 (±2 kJ/mol)

{"isomer": "O=C(O)C/C=C(\\O)CC1CCC1", "delta_h_relative_to_the_lowest_isomer_listed_kj_per_mol": 0}
{"isomer": "O=C(O)CC/C(O)=C/C1CCC1", "delta_h_relative_to_the_lowest_isomer_listed_kj_per_mol": 1}
{"isomer": "CC(=O)OC/C(O)=C/C1CCC1", "delta_h_relative_to_the_lowest_isomer_listed_kj_per_mol": 37}
{"isomer": "COC(=O)C/C(O)=C/C1CCC1", "delta_h_relative_to_the_lowest_isomer_listed_kj_per_mol": 49}
{"isomer": "CC#CC(C[C@H]1CO1)(OC)OC", "delta_h_relative_to_the_lowest_isomer_listed_kj_per_mol": 312}

## C12H18N4O3S (±1.3 kJ/mol)

{"isomer": "CN(C)CCCO[C@H]1CCO[C@H](C#Cc2nnno2)S1", "delta_h_relative_to_the_lowest_isomer_listed_kj_per_mol": 0}
{"isomer": "CN(C)CCCO[C@H]1CCO[C@@H](C#Cc2nnno2)S1", "delta_h_relative_to_the_lowest_isomer_listed_kj_per_mol": 7}

## C10H15NO2 (±1 kJ/mol)

{"isomer": "CC(=O)O[C@@H]1CC[C@H](CC#N)CC1", "delta_h_relative_to_the_lowest_isomer_listed_kj_per_mol": 0}
{"isomer": "CC(=O)O[C@@H]1CC[C@@H](CC#N)CC1", "delta_h_relative_to_the_lowest_isomer_listed_kj_per_mol": 0}

## C14H17F (±1 kJ/mol)

{"isomer": "C=C(/C=C/C(C)(C)C)c1ccc(F)cc1", "delta_h_relative_to_the_lowest_isomer_listed_kj_per_mol": 0}
{"isomer": "C=C(/C=C\\C(C)(C)C)c1ccc(F)cc1", "delta_h_relative_to_the_lowest_isomer_listed_kj_per_mol": 26}

## C8H15N3Si (±2 kJ/mol)

{"isomer": "C[Si](C)(C)c1nccc(CN)n1", "delta_h_relative_to_the_lowest_isomer_listed_kj_per_mol": 0}
{"isomer": "CNc1cc([Si](C)(C)C)cnn1", "delta_h_relative_to_the_lowest_isomer_listed_kj_per_mol": 78}

## C12H14O2 (±1 kJ/mol)

{"isomer": "CC(=O)C[C@H](O)/C=C/c1ccccc1", "delta_h_relative_to_the_lowest_isomer_listed_kj_per_mol": 0}
{"isomer": "CC(=O)C[C@H](O)/C=C\\c1ccccc1", "delta_h_relative_to_the_lowest_isomer_listed_kj_per_mol": 9}